Isomers, calculated (gas phase, 298.15 K)

C15H21NO (±1.1 kJ/mol):

| isomer | relative enthalpy (kJ/mol) |
| --- | --- |
| CC(=O)[C@]12CCC[C@@]1(Cn1cccc1)CCC2 | 0 |
| CC(=O)[C@]12CCC[C@]1(Cn1cccc1)CCC2 | 64 |

C15H19N3O2 (±4 kJ/mol):

| isomer | relative enthalpy (kJ/mol) |
| --- | --- |
| O=C(Nc1cccc2[nH]ccc12)N1CCCC[C@@H]1CO | 0 |
| N#Cc1ccc([C@@H](C(N)=O)[C@@H]2CC[C@@H](CO)NC2)cc1 | 23 |
| CC(=O)Nc1cccc(/C=N/[C@@H]2NCCC[C@H]2C=O)c1 | 78 |
| CC(C)(C)COc1ccc2c(CN)ncnc2c1C=O | 90 |
| O[C@@H](c1n[nH]c2cc3c(cc12)CCC3)[C@@H]1CCOCN1 | 106 |
| CC(=O)c1ccc([C@@H](O)c2cnnn2C(C)(C)C)cc1 | 146 |
| O=C(N[C@@H]1CC[C@@H]2OCc3nnccc3[C@@H]2C1)C1CC1 | 178 |
| C[C@@H](C[N+](=O)[O-])c1ccc(CCc2cnn(C)c2)cc1 | 339 |

C6H8BN3O4 (±1 kJ/mol):

| isomer | relative enthalpy (kJ/mol) |
| --- | --- |
| CC(=O)OB(O)/C(N)=C/c1ncno1 | 0 |
| CC(=O)OB(O)/C(N)=C\c1ncno1 | 33 |

C8H13NO (±0.8 kJ/mol):

| isomer | relative enthalpy (kJ/mol) |
| --- | --- |
| CC#C/C(CCCO)=N\C | 0 |
| CC#C/C(CCCO)=N/C | 20 |

C11H23N4OPSi (±1.2 kJ/mol):

| isomer | relative enthalpy (kJ/mol) |
| --- | --- |
| CO[C@@H]1Cc2n[nH]nc2N[C@H]1[Si](C)(C)CP(C)C | 0 |
| CO[C@@H]1Cc2n[nH]nc2N[C@@H]1[Si](C)(C)CP(C)C | 10 |

C7H13BO3 (±2 kJ/mol):

| isomer | relative enthalpy (kJ/mol) |
| --- | --- |
| O=C[C@@H](CB(O)O)C1CCC1 | 0 |
| OCC/C(=C\B(O)O)C1CC1 | 40 |
| C=C[C@@H](O)C1(B(O)O)CCC1 | 42 |